**Calculated bond strengths (gas phase, 298.15 K, from a machine-learned potential, ±0.5 kcal/mol)**

Clc1ccncc1Cc1ccccc1:

bond: radicals formed; bond dissociation enthalpy (kcal/mol)
C-H: Clc1ccncc1[CH]c1ccccc1 + hydrogen atom, [H]; 83.9
C-C: [CH2]c1cnccc1Cl + phenyl radical, [c]1ccccc1; 91.0
C-C: Clc1[c]cncc1 + benzyl radical, [CH2]c1ccccc1; 93.7
C-Cl: chlorine atom, [Cl] + [c]1ccncc1Cc1ccccc1; 96.9
C-H: Clc1ccn[c]c1Cc1ccccc1 + hydrogen atom, [H]; 107.2
C-H: Clc1c[c]ncc1Cc1ccccc1 + hydrogen atom, [H]; 107.8
C-H: Clc1ccncc1Cc1c[c]ccc1 + hydrogen atom, [H]; 112.6
C-H: Clc1ccncc1Cc1[c]cccc1 + hydrogen atom, [H]; 112.7
C-H: Clc1ccncc1Cc1cc[c]cc1 + hydrogen atom, [H]; 113.0
C-H: Clc1[c]cncc1Cc1ccccc1 + hydrogen atom, [H]; 114.7

Clc1ccncc1Cl:

C-Cl: chlorine atom, [Cl] + Clc1[c]ccnc1; 96.0
C-Cl: Clc1[c]cncc1 + chlorine atom, [Cl]; 96.4
C-H: Clc1c[c]ncc1Cl + hydrogen atom, [H]; 108.5
C-H: Clc1[c]nccc1Cl + hydrogen atom, [H]; 108.6
C-H: Clc1[c]cncc1Cl + hydrogen atom, [H]; 114.7

Clc1cnccc1Br:

C-Br: Clc1[c]ccnc1 + bromine atom, [Br]; 81.2
C-Cl: chlorine atom, [Cl] + Brc1[c]cncc1; 96.0
C-H: Clc1[c]nccc1Br + hydrogen atom, [H]; 108.4
C-H: Clc1cn[c]cc1Br + hydrogen atom, [H]; 108.4
C-H: Clc1cnc[c]c1Br + hydrogen atom, [H]; 114.1

FC(F)(F)c1ccncc1-c1ccccc1:

C-C: F[C](F)F + [c]1ccncc1-c1ccccc1; 105.4
C-H: FC(F)(F)c1ccn[c]c1-c1ccccc1 + hydrogen atom, [H]; 107.8
C-H: FC(F)(F)c1c[c]ncc1-c1ccccc1 + hydrogen atom, [H]; 108.1
C-H: FC(F)(F)c1ccncc1-c1c[c]ccc1 + hydrogen atom, [H]; 112.9
C-H: FC(F)(F)c1ccncc1-c1cc[c]cc1 + hydrogen atom, [H]; 113.0
C-H: FC(F)(F)c1ccncc1-c1[c]cccc1 + hydrogen atom, [H]; 113.5
C-H: FC(F)(F)c1[c]cncc1-c1ccccc1 + hydrogen atom, [H]; 114.3
C-C: FC(F)(F)c1[c]cncc1 + phenyl radical, [c]1ccccc1; 116.9
C-F: fluorine atom, [F] + F[C](F)c1ccncc1-c1ccccc1; 118.2